## Conformers (computed, isolated molecules, atoms numbered as in the SMILES, hydrogens last, ±0.004 eV)

### C=C(C)NC(=O)NCCl

conformer: shape | energy above the lowest (eV)
- 1: C1-C2-N4-C5 -33°; C2-N4-C5-O6 168°; N4-C5-N7-C8 165°; C5-N7-C8-Cl9 -89° | 0.000
- 2: C1-C2-N4-C5 3°; C2-N4-C5-O6 -1°; N4-C5-N7-C8 167°; C5-N7-C8-Cl9 -82° | 0.004
- 3: C1-C2-N4-C5 -154°; C2-N4-C5-O6 -2°; N4-C5-N7-C8 169°; C5-N7-C8-Cl9 -84° | 0.016
- 4: C1-C2-N4-C5 9°; C2-N4-C5-O6 2°; N4-C5-N7-C8 5°; C5-N7-C8-Cl9 -74° | 0.021

### C=C(C)NC(=O)NCN

- 1: C1-C2-N4-C5 5°; C2-N4-C5-O6 1°; N4-C5-N7-C8 29°; C5-N7-C8-N9 -76°; N7-C8-N9-H19 177°; hydrogen bond N4-H···N9 2.06 Å | 0.000
- 2: C1-C2-N4-C5 -27°; C2-N4-C5-O6 176°; N4-C5-N7-C8 -170°; C5-N7-C8-N9 -74°; N7-C8-N9-H19 62° | 0.003
- 3: C1-C2-N4-C5 -26°; C2-N4-C5-O6 176°; N4-C5-N7-C8 -168°; C5-N7-C8-N9 70°; N7-C8-N9-H19 167° | 0.025
- 4: C1-C2-N4-C5 -4°; C2-N4-C5-O6 1°; N4-C5-N7-C8 -172°; C5-N7-C8-N9 -76°; N7-C8-N9-H19 63° | 0.035
- 5: C1-C2-N4-C5 -23°; C2-N4-C5-O6 172°; N4-C5-N7-C8 -171°; C5-N7-C8-N9 -166°; N7-C8-N9-H19 -165° | 0.091

### C=C(C)NC(=O)NCOC

- 1: C1-C2-N4-C5 -5°; C2-N4-C5-O6 -3°; N4-C5-N7-C8 -26°; C5-N7-C8-O9 76°; N7-C8-O9-C10 66°; hydrogen bond N4-H···O9 2.11 Å | 0.000
- 2: C1-C2-N4-C5 29°; C2-N4-C5-O6 -171°; N4-C5-N7-C8 -177°; C5-N7-C8-O9 103°; N7-C8-O9-C10 -70° | 0.032
- 3: C1-C2-N4-C5 27°; C2-N4-C5-O6 -168°; N4-C5-N7-C8 -174°; C5-N7-C8-O9 102°; N7-C8-O9-C10 -69° | 0.033
- 4: C1-C2-N4-C5 171°; C2-N4-C5-O6 2°; N4-C5-N7-C8 -170°; C5-N7-C8-O9 96°; N7-C8-O9-C10 -71° | 0.060
- 5: C1-C2-N4-C5 -151°; C2-N4-C5-O6 3°; N4-C5-N7-C8 9°; C5-N7-C8-O9 -71°; N7-C8-O9-C10 178°; hydrogen bond N4-H···O9 2.16 Å | 0.088

### C=C(C)NC(=O)NN

- 1: C1-C2-N4-C5 2°; C2-N4-C5-O6 2°; N4-C5-N7-N8 -17°; C5-N7-N8-H16 139° | 0.000
- 2: C1-C2-N4-C5 21°; C2-N4-C5-O6 -173°; N4-C5-N7-N8 167°; C5-N7-N8-H16 91° | 0.047
- 3: C1-C2-N4-C5 3°; C2-N4-C5-O6 2°; N4-C5-N7-N8 172°; C5-N7-N8-H16 -21° | 0.053
- 4: C1-C2-N4-C5 -157°; C2-N4-C5-O6 1°; N4-C5-N7-N8 172°; C5-N7-N8-H16 91° | 0.065
- 5: C1-C2-N4-C5 1°; C2-N4-C5-O6 -3°; N4-C5-N7-N8 21°; C5-N7-N8-H16 41° | 0.149

### C=C(C)NC(=O)NOC(F)(F)F

- 1: C1-C2-N4-C5 2°; C2-N4-C5-O6 0°; N4-C5-N7-O8 -27°; C5-N7-O8-C9 128°; N7-O8-C9-F10 179° | 0.000
- 2: C1-C2-N4-C5 -175°; C2-N4-C5-O6 2°; N4-C5-N7-O8 -27°; C5-N7-O8-C9 127°; N7-O8-C9-F10 179° | 0.031
- 3: C1-C2-N4-C5 -6°; C2-N4-C5-O6 -1°; N4-C5-N7-O8 -171°; C5-N7-O8-C9 -115°; N7-O8-C9-F10 58° | 0.191
- 4: C1-C2-N4-C5 27°; C2-N4-C5-O6 -177°; N4-C5-N7-O8 159°; C5-N7-O8-C9 119°; N7-O8-C9-F10 62° | 0.194
- 5: C1-C2-N4-C5 156°; C2-N4-C5-O6 -2°; N4-C5-N7-O8 -171°; C5-N7-O8-C9 -115°; N7-O8-C9-F10 -63° | 0.204

### C=C(C)NC(=O)N[S@@](C)=O

- 1: C1-C2-N4-C5 4°; C2-N4-C5-O6 -4°; N4-C5-N7-S8 -30°; C5-N7-S8-C9 166° | 0.000
- 2: C1-C2-N4-C5 0°; C2-N4-C5-O6 4°; N4-C5-N7-S8 40°; C5-N7-S8-C9 174°; hydrogen bond N4-H···O10 2.11 Å | 0.019
- 3: C1-C2-N4-C5 -163°; C2-N4-C5-O6 4°; N4-C5-N7-S8 36°; C5-N7-S8-C9 171°; hydrogen bond N4-H···O10 2.18 Å | 0.050
- 4: C1-C2-N4-C5 32°; C2-N4-C5-O6 -179°; N4-C5-N7-S8 158°; C5-N7-S8-C9 85° | 0.075
- 5: C1-C2-N4-C5 -165°; C2-N4-C5-O6 -4°; N4-C5-N7-S8 159°; C5-N7-S8-C9 86° | 0.119